Conformers (computed, gas phase, atoms numbered as in the SMILES, hydrogens last, ±0.1 kcal/mol)

C=CC(=C)/C=C\CC(=O)O:

{"conformer": "1", "shape": "C1-C2-C3-C4 -174°; C2-C3-C5-C6 -133°; C5-C6-C7-C8 -106°; C6-C7-C8-O9 102°; C7-C8-O10-H20 177°", "relative_energy_kcal_per_mol": 0.00}
{"conformer": "2", "shape": "C1-C2-C3-C4 174°; C2-C3-C5-C6 126°; C5-C6-C7-C8 103°; C6-C7-C8-O9 -21°; C7-C8-O10-H20 177°", "relative_energy_kcal_per_mol": 0.24}
{"conformer": "3", "shape": "C1-C2-C3-C4 173°; C2-C3-C5-C6 130°; C5-C6-C7-C8 -140°; C6-C7-C8-O9 -3°; C7-C8-O10-H20 180°", "relative_energy_kcal_per_mol": 0.26}
{"conformer": "4", "shape": "C1-C2-C3-C4 179°; C2-C3-C5-C6 -71°; C5-C6-C7-C8 119°; C6-C7-C8-O9 -1°; C7-C8-O10-H20 180°", "relative_energy_kcal_per_mol": 0.73}

FC(F)[C@H]1C=C[C@H](c2ccccc2)C=C1:

{"conformer": "1", "shape": "F1-C2-C4-C5 176°; C6-C7-C8-C9 117°", "relative_energy_kcal_per_mol": 0.00}
{"conformer": "2", "shape": "F1-C2-C4-C5 -57°; C6-C7-C8-C9 119°", "relative_energy_kcal_per_mol": 1.25}

COC(=O)c1cnc(O)nc1:

{"conformer": "1", "shape": "C1-O2-C3-O4 0°; O2-C3-C5-C6 0°; N7-C8-O9-H16 -180°", "relative_energy_kcal_per_mol": 0.00}
{"conformer": "2", "shape": "C1-O2-C3-O4 0°; O2-C3-C5-C6 180°; N7-C8-O9-H16 -180°", "relative_energy_kcal_per_mol": 0.09}

N[C@@H]1CNC[C@](Cl)([N+](=O)[O-])C1:

{"conformer": "1", "shape": "H12-N1-C2-C3 172°; C5-C6-N8-O9 12°; N1 on C2 axial; Cl7 on C6 equatorial; N8 on C6 axial", "relative_energy_kcal_per_mol": 0.00}
{"conformer": "2", "shape": "H12-N1-C2-C3 -63°; C5-C6-N8-O9 26°; N1 on C2 equatorial; Cl7 on C6 axial; N8 on C6 equatorial", "relative_energy_kcal_per_mol": 2.04}
{"conformer": "3", "shape": "H12-N1-C2-C3 67°; C5-C6-N8-O9 50°; N1 on C2 equatorial; Cl7 on C6 axial; N8 on C6 equatorial", "relative_energy_kcal_per_mol": 2.06}
{"conformer": "4", "shape": "H12-N1-C2-C3 53°; C5-C6-N8-O9 4°; N1 on C2 axial; Cl7 on C6 equatorial; N8 on C6 axial", "relative_energy_kcal_per_mol": 2.36}
{"conformer": "5", "shape": "H12-N1-C2-C3 -70°; C5-C6-N8-O9 -7°; N1 on C2 axial; Cl7 on C6 equatorial; N8 on C6 axial", "relative_energy_kcal_per_mol": 3.08}

COC(C[SiH3])(OC)c1ccc(F)cc1:

{"conformer": "1", "shape": "C1-O2-C3-C4 59°; O2-C3-C4-Si5 53°; O2-C3-O6-C7 -58°; O2-C3-C8-C9 -11°", "relative_energy_kcal_per_mol": 0.00}
{"conformer": "2", "shape": "C1-O2-C3-C4 -57°; O2-C3-C4-Si5 -56°; O2-C3-O6-C7 56°; O2-C3-C8-C9 16°", "relative_energy_kcal_per_mol": 0.02}
{"conformer": "3", "shape": "C1-O2-C3-C4 -55°; O2-C3-C4-Si5 -174°; O2-C3-O6-C7 52°; O2-C3-C8-C9 -151°", "relative_energy_kcal_per_mol": 1.00}
{"conformer": "4", "shape": "C1-O2-C3-C4 -178°; O2-C3-C4-Si5 21°; O2-C3-O6-C7 -61°; O2-C3-C8-C9 45°", "relative_energy_kcal_per_mol": 1.61}

N#C[C@@H]1CCC[C@@H]1N:

{"conformer": "1", "shape": "C6-C7-N8-H17 -177°", "relative_energy_kcal_per_mol": 0.00}
{"conformer": "2", "shape": "C6-C7-N8-H17 -61°", "relative_energy_kcal_per_mol": 0.40}
{"conformer": "3", "shape": "C6-C7-N8-H17 -54°", "relative_energy_kcal_per_mol": 0.83}
{"conformer": "4", "shape": "C6-C7-N8-H17 69°", "relative_energy_kcal_per_mol": 3.10}